# Isomers (calculated, isolated molecules, 298.15 K, ±0.009 eV)

## C7H9NO3

isomer: ΔH relative to the lowest isomer listed (eV)
CC(=O)C/C=C/C=C/[N+](=O)[O-]: 0.000
CC(=O)C/C=C\C=C\[N+](=O)[O-]: 0.044
CC(=O)C/C=C/C=C\[N+](=O)[O-]: 0.072
CC(=O)C/C=C\C=C/[N+](=O)[O-]: 0.165

## C18H23NO2SSi

C[Si](C)(C)c1ccccc1O[C@]12S[C@H]1CC[C@@H]2Cc1ccno1: 0.000
C[Si](C)(C)c1ccccc1O[C@]12S[C@H]1CC[C@H]2Cc1ccno1: 0.048

## C6H7F3O2S

CS/C(O)=C/C(=O)CC(F)(F)F: 0.000
CS/C(O)=C\C(=O)CC(F)(F)F: 0.554

## C19H25NO

OCCc1cccc(C#C[C@H]2CC[C@@H]3CCNC[C@H]3C2)c1: 0.000
OCCc1cccc(C#C[C@H]2CC[C@H]3CCNC[C@@H]3C2)c1: 0.022
OCCc1cccc(C#C[C@H]2CC[C@H]3CCNC[C@H]3C2)c1: 0.377
OCCc1cccc(C#C[C@H]2CC[C@@H]3CCNC[C@@H]3C2)c1: 0.394

## C7H11N3

N#C[C@H]1CC[C@@H]2NCN[C@H]12: 0.000
N#C[C@H]1CC[C@H]2NCN[C@@H]12: 0.013
N#C[C@H]1CC[C@H]2NCN[C@H]12: 0.590
N#C[C@H]1CC[C@@H]2NCN[C@@H]12: 0.615

## C10H12O

C=CC(=C)CO/C=C/C#CC: 0.000
C=CC(=C)CO/C=C\C#CC: 0.039

## C13H15FO

COC/C=C(\c1ccc(F)cc1)C1CC1: 0.000
COC/C=C(/c1ccc(F)cc1)C1CC1: 0.044

## C4H12O4SSi

CS(=O)(=O)C[C@H](O)[C@@H](O)[SiH3]: 0.000
CS(=O)(=O)C[C@H](O)[C@H](O)[SiH3]: 0.004